Conformers (calculated, gas phase, atoms numbered as in the SMILES, hydrogens last, from a machine-learned potential, ±0.4 kJ/mol)

**N#CCc1cccc(/C=C\N)c1**

conformer	shape	energy above the lowest (kJ/mol)
1	C2-C3-C4-C5 -139°; C7-C8-C9-C10 154°; C9-C10-N11-H20 -159°	0.00
2	C2-C3-C4-C5 9°; C7-C8-C9-C10 147°; C9-C10-N11-H20 -154°	3.13
3	C2-C3-C4-C5 -84°; C7-C8-C9-C10 33°; C9-C10-N11-H20 23°	4.65
4	C2-C3-C4-C5 120°; C7-C8-C9-C10 31°; C9-C10-N11-H20 24°	4.70
5	C2-C3-C4-C5 76°; C7-C8-C9-C10 32°; C9-C10-N11-H20 23°	5.09

**N#CCc1cccc(/C=C\Oc2ccccc2)c1**

conformer	shape	energy above the lowest (kJ/mol)
1	C2-C3-C4-C5 167°; C7-C8-C9-C10 175°; C9-C10-O11-C12 -164°; C10-O11-C12-C13 -157°	0.00
2	C2-C3-C4-C5 -19°; C7-C8-C9-C10 -178°; C9-C10-O11-C12 159°; C10-O11-C12-C13 148°	2.05
3	C2-C3-C4-C5 -15°; C7-C8-C9-C10 175°; C9-C10-O11-C12 -158°; C10-O11-C12-C13 36°	2.08
4	C2-C3-C4-C5 -23°; C7-C8-C9-C10 -176°; C9-C10-O11-C12 159°; C10-O11-C12-C13 -32°	2.22